Computed tautomeric equilibria (gas phase, 298.15 K, machine-learned potential, ±0.02 eV)

tautomer A: tautomer B, ΔH (A to B) (eV), ΔG (A to B) (eV)
O=Cc1nc(-c2ccccc2)c[nH]1: O=Cc1ncc(-c2ccccc2)[nH]1, 0.026, 0.025
O=Cc1nc(-c2ccccc2)c[nH]1: OC=C1N=CC(c2ccccc2)=N1, 0.632, 0.643
O=Cc1nc(-c2ccccc2)c[nH]1: O=CC1N=CC(c2ccccc2)=N1, 0.998, 0.977
O=Cc1nc(Br)c[nH]1: O=CC1N=CC(Br)=N1, 0.962, 0.935
O=Cc1nc(Br)c[nH]1: O=Cc1ncc(Br)[nH]1, 0.054, 0.051
O=Cc1nc(Br)c[nH]1: OC=C1N=CC(Br)=N1, 0.587, 0.596
O=Cc1nc(C2CC2)c[nH]1: O=Cc1ncc(C2CC2)[nH]1, 0.053, 0.052
O=Cc1nc(C2CC2)c[nH]1: OC=C1N=CC(C2CC2)=N1, 0.621, 0.630
O=Cc1nc(C2CC2)c[nH]1: OC=c1ncc(=C2CC2)[nH]1, 1.724, 1.700
O=Cc1nc(C2CC2)c[nH]1: O=CC1N=CC(C2CC2)=N1, 0.949, 0.928
O=Cc1nc(Cl)c[nH]1: O=Cc1ncc(Cl)[nH]1, 0.071, 0.068
O=Cc1nc(Cl)c[nH]1: OC=C1N=CC(Cl)=N1, 0.579, 0.587
O=Cc1nc(Cl)c[nH]1: O=CC1N=CC(Cl)=N1, 0.953, 0.927